## Conformers, computed (isolated molecules, atoms numbered as in the SMILES, hydrogens last, ±0.004 eV)

### CN[C@@H](Cl)n1ccc(C(=O)O)c1

| conformer | shape | energy above the lowest (eV) |
| --- | --- | --- |
| 1 | C1-N2-C3-Cl4 65°; N2-C3-N5-C6 -164°; C7-C8-C9-O10 0°; C8-C9-O11-H20 180° | 0.000 |
| 2 | C1-N2-C3-Cl4 -57°; N2-C3-N5-C6 39°; C7-C8-C9-O10 -1°; C8-C9-O11-H20 180° | 0.009 |
| 3 | C1-N2-C3-Cl4 59°; N2-C3-N5-C6 -65°; C7-C8-C9-O10 -179°; C8-C9-O11-H20 -180° | 0.017 |
| 4 | C1-N2-C3-Cl4 59°; N2-C3-N5-C6 109°; C7-C8-C9-O10 0°; C8-C9-O11-H20 -180° | 0.020 |
| 5 | C1-N2-C3-Cl4 -64°; N2-C3-N5-C6 -97°; C7-C8-C9-O10 -180°; C8-C9-O11-H20 180° | 0.042 |

### CC[C@@H](OCCS)C(=O)[C@@]1(C)C[C@H](S(C)(=O)=O)CN1

| conformer | shape | energy above the lowest (eV) |
| --- | --- | --- |
| 1 | C1-C2-C3-O4 63°; C2-C3-O4-C5 -165°; C3-O4-C5-C6 179°; O4-C5-C6-S7 -178°; C5-C6-S7-H30 -69° | 0.000 |
| 2 | C1-C2-C3-O4 -55°; C2-C3-O4-C5 -66°; C3-O4-C5-C6 -167°; O4-C5-C6-S7 60°; C5-C6-S7-H30 153°; hydrogen bond N19-H···O4 2.04 Å | 0.005 |
| 3 | C1-C2-C3-O4 62°; C2-C3-O4-C5 -168°; C3-O4-C5-C6 179°; O4-C5-C6-S7 -179°; C5-C6-S7-H30 -67°; hydrogen bond N19-H···O4 2.02 Å | 0.042 |
| 4 | C1-C2-C3-O4 -64°; C2-C3-O4-C5 -172°; C3-O4-C5-C6 -180°; O4-C5-C6-S7 -176°; C5-C6-S7-H30 -170°; hydrogen bond N19-H···O9 2.08 Å | 0.063 |
| 5 | C1-C2-C3-O4 -62°; C2-C3-O4-C5 -172°; C3-O4-C5-C6 -178°; O4-C5-C6-S7 -178°; C5-C6-S7-H30 -172°; hydrogen bond N19-H···O9 2.07 Å | 0.064 |

### CC[C@@H](OCCS)C(=O)[C@]1(C)C[C@@H](S(C)(=O)=O)CN1

| conformer | shape | energy above the lowest (eV) |
| --- | --- | --- |
| 1 | C1-C2-C3-O4 -179°; C2-C3-O4-C5 -151°; C3-O4-C5-C6 -176°; O4-C5-C6-S7 176°; C5-C6-S7-H30 -74°; hydrogen bond N19-H···O9 2.12 Å | 0.000 |
| 2 | C1-C2-C3-O4 64°; C2-C3-O4-C5 -165°; C3-O4-C5-C6 -174°; O4-C5-C6-S7 -178°; C5-C6-S7-H30 -67°; hydrogen bond N19-H···O9 2.13 Å | 0.024 |
| 3 | C1-C2-C3-O4 64°; C2-C3-O4-C5 -104°; C3-O4-C5-C6 169°; O4-C5-C6-S7 -64°; C5-C6-S7-H30 55° | 0.029 |